# Tautomeric equilibria, computed (gas phase, 298.15 K, machine-learned potential, ±0.5 kcal/mol)

tautomer A: tautomer B | ΔH (A to B) (kcal/mol) | ΔG (A to B) (kcal/mol)
NC(=O)N1CCN(S)CC1: N=C(O)N1CCN(S)CC1 | 14.5 | 14.7
NCN1CCN(C(N)=O)CC1: N=C(O)N1CCN(CN)CC1 | 14.7 | 14.6
C#CC1CN(C(C)=O)CCO1: C#CC1CN(C(=C)O)CCO1 | 24.0 | 24.6
C#CC1CN(C(N)=O)CCO1: C#CC1CN(C(=N)O)CCO1 | 14.9 | 14.9
C#CC1CN(OC(C)=O)CCO1: C#CC1CN(OC(=C)O)CCO1 | 22.0 | 23.0
C#CN1CCOC(C(=O)O)C1: C#CN1CCOC(=C(O)O)C1 | 23.6 | 22.8